**Calculated electron affinities of radicals (isolated molecules, 298.15 K, ±0.02 eV)**

radical: anion, electron affinity (eV)
- [CH2]C(=O)NC1CCCC(S(C)(=O)=O)N1: [CH2-]C(=O)NC1CCCC(S(C)(=O)=O)N1, 2.151
- CC(=O)[N]C1CCCC(S(C)(=O)=O)N1: CC(=O)[N-]C1CCCC(S(C)(=O)=O)N1, 3.369
- CC(=O)NC1CCC[C](S(C)(=O)=O)N1: CC(=O)NC1CCC[C-](S(C)(=O)=O)N1, 1.732
- [CH2]S(=O)(=O)C1CCCC(NC(C)=O)N1: [CH2-]S(=O)(=O)C1CCCC(NC(C)=O)N1, 2.784
- [CH2]C(=O)C(C)CCc1ccccc1: [CH2-]C(=O)C(C)CCc1ccccc1, 2.064
- C[C](CCc1ccccc1)C(C)=O: CC(=O)[C-](C)CCc1ccccc1, 1.613
- [CH2]C(=O)c1csc(-c2ccccc2)n1: [CH2-]C(=O)c1csc(-c2ccccc2)n1, 2.144
- [O]C(=O)C(S)c1ccccc1: O=C([O-])C(S)c1ccccc1, 3.942
- O=C(O)[C](S)c1ccccc1: O=C(O)[C-](S)c1ccccc1, 2.239
- O=C(O)C([S])c1ccccc1: O=C(O)C([S-])c1ccccc1, 3.159
- N#Cc1cccc(S(=O)(=O)[N]CN)c1: N#Cc1cccc(S(=O)(=O)[N-]CN)c1, 3.574
- CN(CC(F)(F)F)C(=O)[CH]c1ccccc1: CN(CC(F)(F)F)C(=O)[CH-]c1ccccc1, 2.175
- C=CC1CCCC1[NH]: C=CC1CCCC1[NH-], 0.988
- [O]C(=O)CC(Cl)CCCO: O=C([O-])CC(Cl)CCCO, 4.238
- O=C(O)[CH]C(Cl)CCCO: O=C(O)[CH-]C(Cl)CCCO, 2.636
- [O]CCCC(Cl)CC(=O)O: O=C(O)CC(Cl)CCC[O-], 2.345
- CSCOC(=O)[C](N)O: CSCOC(=O)[C-](N)O, 1.116
- CSCOC(=O)C([NH])O: CSCOC(=O)C([NH-])O, 1.927
- CSCOC(=O)C(N)[O]: CSCOC(=O)C(N)[O-], 2.929
- CP(C)(=O)[CH]C(=O)O: CP(C)(=O)[CH-]C(=O)O, 2.817
- CP(C)(=O)CC([O])=O: CP(C)(=O)CC(=O)[O-], 3.956
- [CH2]S(=O)(=O)C(O)C=COc1ccccc1: [CH2-]S(=O)(=O)C(O)C=COc1ccccc1, 2.671
- CS(=O)(=O)[C](O)C=COc1ccccc1: CS(=O)(=O)[C-](O)C=COc1ccccc1, 1.722